Computed conformers (gas phase, atoms numbered as in the SMILES, hydrogens last, machine-learned potential, ±0.1 kcal/mol)

**C#Cc1csc(C[C@@H](OC)[C@@H](c2cccnc2)[Si](C)(C)C)c1**

conformer	shape	ΔE (kcal/mol)
1	S5-C6-C7-C8 61°; C6-C7-C8-O9 -66°; C7-C8-O9-C10 -73°; C7-C8-C11-C12 62°; C8-C11-C12-C13 56°	0.00
2	S5-C6-C7-C8 -57°; C6-C7-C8-O9 178°; C7-C8-O9-C10 -78°; C7-C8-C11-C12 149°; C8-C11-C12-C13 46°	1.30
3	S5-C6-C7-C8 -65°; C6-C7-C8-O9 160°; C7-C8-O9-C10 -79°; C7-C8-C11-C12 62°; C8-C11-C12-C13 -127°	1.61
4	S5-C6-C7-C8 117°; C6-C7-C8-O9 156°; C7-C8-O9-C10 -78°; C7-C8-C11-C12 61°; C8-C11-C12-C13 52°	1.67

**C#Cc1csc(C[C@@H](OC)[C@H](c2cccnc2)[Si](C)(C)C)c1**

conformer	shape	ΔE (kcal/mol)
1	S5-C6-C7-C8 111°; C6-C7-C8-O9 174°; C7-C8-O9-C10 -74°; C7-C8-C11-C12 -49°; C8-C11-C12-C13 135°	0.00
2	S5-C6-C7-C8 -115°; C6-C7-C8-O9 -53°; C7-C8-O9-C10 -70°; C7-C8-C11-C12 -53°; C8-C11-C12-C13 -52°	0.78
3	S5-C6-C7-C8 68°; C6-C7-C8-O9 -56°; C7-C8-O9-C10 -69°; C7-C8-C11-C12 -53°; C8-C11-C12-C13 127°	1.10
4	S5-C6-C7-C8 -105°; C6-C7-C8-O9 62°; C7-C8-O9-C10 -92°; C7-C8-C11-C12 -50°; C8-C11-C12-C13 -51°	1.21
5	S5-C6-C7-C8 -149°; C6-C7-C8-O9 -63°; C7-C8-O9-C10 -79°; C7-C8-C11-C12 -173°; C8-C11-C12-C13 131°	3.18

**C#Cc1n[nH]c(N(N)[C@@](C)(O)c2ocnc2C(C)(C)C)n1**

conformer	shape	ΔE (kcal/mol)
1	N5-C6-N7-N8 -15°; C6-N7-N8-H24 144°; C6-N7-C9-C10 -177°; N7-C9-O11-H29 56°; N7-C9-C12-O13 32°; hydrogen bond O11-H···N21 1.91 Å	0.00
2	N5-C6-N7-N8 16°; C6-N7-N8-H24 99°; C6-N7-C9-C10 -64°; N7-C9-O11-H29 -54°; N7-C9-C12-O13 103°; hydrogen bond O11-H···N21 1.92 Å	0.43
3	N5-C6-N7-N8 35°; C6-N7-N8-H24 91°; C6-N7-C9-C10 -173°; N7-C9-O11-H29 71°; N7-C9-C12-O13 -135°; hydrogen bond O11-H···N21 2.22 Å	1.70
4	N5-C6-N7-N8 169°; C6-N7-N8-H24 -39°; C6-N7-C9-C10 176°; N7-C9-O11-H29 -63°; N7-C9-C12-O13 35°; hydrogen bond N5-H···O11 2.19 Å	2.97

**C#Cc1n[nH]cc1C[C@@]12CCCCCO[C@@H]1CSC2**

conformer	shape	ΔE (kcal/mol)
1	C6-C7-C8-C9 86°; C7-C8-C9-C10 64°	0.00
2	C6-C7-C8-C9 -86°; C7-C8-C9-C10 -68°	0.36
3	C6-C7-C8-C9 87°; C7-C8-C9-C10 -60°	0.50
4	C6-C7-C8-C9 90°; C7-C8-C9-C10 -58°	0.50
5	C6-C7-C8-C9 -89°; C7-C8-C9-C10 50°	1.58

**C#Cc1n[nH]cc1C[C@@]12CCCCCO[C@H]1CSC2**

conformer	shape	ΔE (kcal/mol)
1	C6-C7-C8-C9 89°; C7-C8-C9-C10 71°	0.00
2	C6-C7-C8-C9 -86°; C7-C8-C9-C10 51°	0.41
3	C6-C7-C8-C9 86°; C7-C8-C9-C10 56°	1.40

**C#Cc1n[nH]nc1C[C@@H]([Si@](C)(CSC)c1nscc1N)S(N)(=O)=O**

conformer	shape	ΔE (kcal/mol)
1	N6-C7-C8-C9 54°; C7-C8-C9-Si10 64°; C8-C9-Si10-C11 162°; C9-Si10-C12-S13 173°; Si10-C12-S13-C14 169°	0.00
2	N6-C7-C8-C9 -128°; C7-C8-C9-Si10 58°; C8-C9-Si10-C11 -103°; C9-Si10-C12-S13 176°; Si10-C12-S13-C14 83°; hydrogen bond N20-H···O23 2.04 Å	0.81
3	N6-C7-C8-C9 69°; C7-C8-C9-Si10 82°; C8-C9-Si10-C11 45°; C9-Si10-C12-S13 -41°; Si10-C12-S13-C14 167°; hydrogen bond N20-H···O24 2.12 Å	1.44
4	N6-C7-C8-C9 101°; C7-C8-C9-Si10 173°; C8-C9-Si10-C11 -44°; C9-Si10-C12-S13 147°; Si10-C12-S13-C14 -82°; hydrogen bond N22-H···N6 2.27 Å; hydrogen bond N22-H···N16 2.10 Å	1.51
5	N6-C7-C8-C9 101°; C7-C8-C9-Si10 178°; C8-C9-Si10-C11 79°; C9-Si10-C12-S13 85°; Si10-C12-S13-C14 -176°; hydrogen bond N20-H···O24 2.03 Å	1.59